Isomers, computed (isolated molecules, 298.15 K, ±0.3 kcal/mol)

**C7H10F3NO3**

isomer: relative enthalpy (kcal/mol)
CO/C(COC(F)(F)F)=N/CC(C)=O: 0.0
CO/C(COC(F)(F)F)=N\CC(C)=O: 3.1

**C6H8O3S**

CC#C[C@H]1O[C@@H]1S(C)(=O)=O: 64.3
OC(O)(S)Cc1ccco1: 0.0